**Calculated geometry and vibrations (isolated molecules, Å, at the energy minimum)**

Fc1nnnn1/C=N/c1ncnc2ccccc12, C10H6FN7:

24
Fc1nnnn1/C=N/c1ncnc2ccccc12
C 2.04 -0.39 -1.09
N 3.02 -1.38 -1.05
C -3.17 0.76 2.13
N 0.93 -0.58 -0.51
H -0.84 2.93 -2.52
N 4.22 -1.19 -1.67
H 2.34 0.49 -1.65
C -1.06 0.49 0.33
C -1.18 -0.41 1.41
C -0.03 0.45 -0.63
H -3.98 0.85 2.84
F 2.11 -3.12 0.19
C 3.08 -2.61 -0.49
C -2.22 -0.27 2.29
H -2.32 -0.96 3.12
H -3.78 2.45 0.95
C -3.07 1.65 1.09
N -1.92 2.41 -0.87
C -2.01 1.53 0.17
N 0.05 1.29 -1.63
H -0.45 -1.20 1.51
N 4.91 -2.25 -1.48
N 4.22 -3.17 -0.73
C -0.92 2.25 -1.69

Frequencies (harmonic, cm-1): 16, 51, 59, 93, 147, 174, 179, 232, 255, 310, 357, 372, 440, 467, 472, 509, 536, 569, 609, 620, 695, 709, 720, 724, 764, 787, 821, 832, 886, 896, 920, 974, 981, 992, 999, 1013, 1031, 1064, 1111, 1128, 1162, 1177, 1206, 1274, 1301, 1305, 1312, 1352, 1355, 1391, 1429, 1440, 1489, 1513, 1529, 1609, 1612, 1631, 1667, 1714, 3158, 3190, 3194, 3203, 3216, 3220
Zero-point energy: 103.2 kcal/mol
Entropy at 298.15 K (vibrations below 60 cm^-1 counted as 60): 484.0 J/(mol K)
Rotational constants (GHz): 1.044, 0.221, 0.185

N#Cc1ccnc(N)c1, C6H5N3:

14
N#Cc1ccnc(N)c1
C 0.90 -0.23 0.11
C 0.69 -2.08 -1.47
C 0.11 -0.99 -0.74
C -1.25 -0.68 -0.88
C -1.74 0.38 -0.15
H -1.88 -1.26 -1.54
N 1.16 -2.96 -2.06
N -1.00 1.13 0.67
H -2.78 0.66 -0.23
H 0.56 2.44 1.97
H 2.00 1.63 1.58
N 1.00 1.58 1.71
H 1.95 -0.46 0.24
C 0.29 0.83 0.80

Frequencies (harmonic, cm-1): 137, 146, 202, 372, 382, 397, 453, 469, 513, 560, 582, 655, 751, 758, 833, 874, 957, 988, 1011, 1068, 1150, 1183, 1278, 1330, 1355, 1468, 1522, 1603, 1640, 1663, 2286, 3186, 3207, 3230, 3591, 3712
Zero-point energy: 65.1 kcal/mol
Entropy at 298.15 K (vibrations below 60 cm^-1 counted as 60): 354.5 J/(mol K)
Rotational constants (GHz): 3.652, 1.210, 0.909

O=C(O)CCC=C=CCc1ccccc1, C13H14O2:

29
O=C(O)CCC=C=CCc1ccccc1
H 2.33 -0.10 1.21
H 1.22 -4.05 -1.50
H -0.89 0.76 -1.52
H 1.50 -1.56 -1.95
C 0.27 0.11 2.05
H 0.64 0.45 3.02
H 0.87 4.20 -0.13
H -0.42 -3.74 -0.97
C -0.51 -1.07 -1.47
C 1.39 -0.62 1.33
H -2.23 0.55 1.09
H -0.55 -0.58 2.22
C 0.53 -2.07 -1.92
C -0.23 1.30 1.26
C 0.64 2.34 0.91
O -1.51 -1.35 -0.85
H 0.28 -2.34 -2.94
C 0.19 3.40 0.14
C 1.09 -3.03 0.36
C -2.01 2.43 0.08
H 1.67 2.31 1.23
C -1.14 3.45 -0.28
H -1.49 4.28 -0.88
C 1.27 -1.84 0.86
O -0.22 0.17 -1.89
C -1.55 1.36 0.84
C 0.58 -3.30 -1.04
H 1.30 -3.90 0.98
H -3.04 2.46 -0.24

Frequencies (harmonic, cm-1): 27, 43, 64, 85, 96, 122, 133, 184, 222, 264, 290, 344, 363, 413, 465, 477, 543, 549, 566, 614, 627, 628, 689, 709, 732, 755, 807, 831, 862, 870, 898, 913, 940, 964, 989, 999, 1006, 1019, 1031, 1050, 1080, 1105, 1154, 1169, 1172, 1200, 1204, 1215, 1230, 1258, 1301, 1320, 1329, 1342, 1368, 1382, 1431, 1456, 1470, 1480, 1480, 1490, 1533, 1631, 1651, 1805, 2025, 3033, 3044, 3056, 3083, 3106, 3115, 3142, 3146, 3170, 3181, 3191, 3199, 3207, 3703
Zero-point energy: 149.9 kcal/mol
Entropy at 298.15 K (vibrations below 60 cm^-1 counted as 60): 496.7 J/(mol K)
Rotational constants (GHz): 1.083, 0.439, 0.371